Reaction enthalpies from bond strengths, computed (gas phase, 298.15 K, bond dissociation enthalpies in kJ/mol, from a machine-learned potential, ±2 kJ/mol)

CCC(=O)OO[N+](=O)[O-] + ammonia (N) → methylamine (CN) + peroxyacetyl nitrate (CC(=O)OO[N+](=O)[O-]); broken C-C in CCC(=O)OO[N+](=O)[O-] 365.5, N-H in ammonia (N) 448.6; formed C-N in methylamine (CN) 352.4, C-H in peroxyacetyl nitrate (CC(=O)OO[N+](=O)[O-]) 414.6; ΔH 814.1 - 767.0 = 47.1 kJ/mol

CCCC(N)=O + hydrogen peroxide (OO) → NC(=O)O + 1-propanol (CCCO); broken C-C in CCCC(N)=O 365.5, O-O in hydrogen peroxide (OO) 209.5; formed C-O in NC(=O)O 457.1, C-O in 1-propanol (CCCO) 393.4; ΔH 575.0 - 850.5 = -275.5 kJ/mol

CN(C)c1ccc2ccc(C=O)cc2n1 + bromine (BrBr) → O=CBr + CN(C)c1ccc2ccc(Br)cc2n1; broken C-C in CN(C)c1ccc2ccc(C=O)cc2n1 416.5, Br-Br in bromine (BrBr) 192.5; formed C-Br in O=CBr 283.1, C-Br in CN(C)c1ccc2ccc(Br)cc2n1 344.1; ΔH 609.0 - 627.2 = -18.2 kJ/mol

CC(C)(C)c1cnc(C(C)(C)C)nc1 + hydrogen bromide (Br) → CC(C)(C)Br + CC(C)(C)c1cncnc1; broken C-C in CC(C)(C)c1cnc(C(C)(C)C)nc1 412.6, Br-H in hydrogen bromide (Br) 364.7; formed C-Br in CC(C)(C)Br 297.3, C-H in CC(C)(C)c1cncnc1 456.3; ΔH 777.3 - 753.6 = 23.7 kJ/mol